# Computed conformers (isolated molecules, atoms numbered as in the SMILES, hydrogens last, ±0.1 kcal/mol)

## NCC(=O)CCC(=O)CO

{"conformer": "1", "shape": "H11-N1-C2-C3 -57°; N1-C2-C3-O4 2°; C2-C3-C5-C6 -175°; C3-C5-C6-C7 64°; C5-C6-C7-O8 31°; hydrogen bond O10-H···O8 2.04 Å", "energy_above_the_lowest_kcal_per_mol": 0.00}
{"conformer": "2", "shape": "H11-N1-C2-C3 -56°; N1-C2-C3-O4 6°; C2-C3-C5-C6 -161°; C3-C5-C6-C7 64°; C5-C6-C7-O8 17°; hydrogen bond O10-H···O8 2.04 Å", "energy_above_the_lowest_kcal_per_mol": 0.08}
{"conformer": "3", "shape": "H11-N1-C2-C3 150°; N1-C2-C3-O4 -18°; C2-C3-C5-C6 164°; C3-C5-C6-C7 -63°; C5-C6-C7-O8 -22°; hydrogen bond O10-H···O8 2.05 Å", "energy_above_the_lowest_kcal_per_mol": 0.53}
{"conformer": "4", "shape": "H11-N1-C2-C3 57°; N1-C2-C3-O4 -1°; C2-C3-C5-C6 177°; C3-C5-C6-C7 63°; C5-C6-C7-O8 51°; hydrogen bond O10-H···O4 2.05 Å", "energy_above_the_lowest_kcal_per_mol": 1.35}
{"conformer": "5", "shape": "H11-N1-C2-C3 57°; N1-C2-C3-O4 0°; C2-C3-C5-C6 -179°; C3-C5-C6-C7 179°; C5-C6-C7-O8 -1°; hydrogen bond O10-H···O8 2.02 Å", "energy_above_the_lowest_kcal_per_mol": 1.58}

## O=C(/C=C\Cc1ccccc1)OCB(O)O

{"conformer": "1", "shape": "O1-C2-C3-C4 8°; C3-C4-C5-C6 -105°; C4-C5-C6-C7 88°; O1-C2-O12-C13 5°; C2-O12-C13-B14 -74°; hydrogen bond O15-H···O1 1.89 Å", "energy_above_the_lowest_kcal_per_mol": 0.00}
{"conformer": "2", "shape": "O1-C2-C3-C4 7°; C3-C4-C5-C6 -109°; C4-C5-C6-C7 83°; O1-C2-O12-C13 -5°; C2-O12-C13-B14 73°; hydrogen bond O16-H···O1 1.88 Å", "energy_above_the_lowest_kcal_per_mol": 0.03}
{"conformer": "3", "shape": "O1-C2-C3-C4 -165°; C3-C4-C5-C6 68°; C4-C5-C6-C7 30°; O1-C2-O12-C13 2°; C2-O12-C13-B14 64°", "energy_above_the_lowest_kcal_per_mol": 1.52}